**Computed geometry of Cc1cc(C(N)=O)cc(C(=O)O)c1, C9H9NO3 (isolated molecules, Å, at the energy minimum)**

22
Cc1cc(C(N)=O)cc(C(=O)O)c1 C9H9NO3
C 0.6720 -1.0995 0.3598
C 0.1477 2.6435 0.7712
H -2.0788 -1.5773 -2.5684
C -1.2076 -0.4013 -0.9953
H -0.4801 -2.4205 -0.8701
C 1.5963 -2.1371 0.8778
C -2.3329 -0.7295 -1.9351
H 1.9748 -3.9565 0.8120
H -1.6602 1.7023 -0.8712
C 0.8605 0.2082 0.8004
O 1.3165 -3.3724 0.4158
O 2.5113 -1.9229 1.6329
H -3.2341 -0.9882 -1.3783
H 1.6500 0.3942 1.5146
N 1.3336 2.9943 1.3414
C 0.0183 1.2136 0.3427
H 2.1495 2.4244 1.2268
H -2.5699 0.1194 -2.5728
H 1.4616 3.9699 1.5402
C -0.3512 -1.4011 -0.5349
O -0.7653 3.4360 0.6340
C -1.0122 0.9004 -0.5435

Rotational constants (GHz): 1.080, 0.584, 0.382